# Vibrations of CO[C@](O)(CCC(=O)O)C(F)F, C6H10F2O4 (calculated, gas phase, harmonic)

Harmonic vibrations (cm^-1): 30, 62, 72, 116, 147, 197, 209, 221, 242, 269, 321, 340, 398, 471, 496, 519, 565, 584, 637, 656, 675, 708, 812, 824, 927, 947, 1033, 1078, 1097, 1130, 1135, 1179, 1182, 1188, 1225, 1252, 1266, 1303, 1341, 1378, 1389, 1408, 1439, 1464, 1478, 1486, 1497, 1511, 1522, 1792, 3052, 3064, 3071, 3098, 3112, 3122, 3134, 3152, 3652, 3770
Zero-point energy: 451 kJ/mol
Entropy at 298.15 K (vibrations below 60 cm^-1 counted as 60): 460.4 J/(mol K)
Rotational constants (GHz): 1.814, 0.538, 0.517